Tautomeric equilibria, calculated (isolated molecules, 298.15 K, ±0.018 eV)

tautomer A	tautomer B	ΔH (A to B) (eV)	ΔG (A to B) (eV)	B at equilibrium (%)
CSN1CCC(=CO)C1	CSN1CCC(C=O)C1	-0.346	-0.342	>99
N=C(O)C1CCN(F)C1	NC(=O)C1CCN(F)C1	-0.525	-0.554	>99
NC(O)=C1CCN(F)C1	NC(=O)C1CCN(F)C1	-1.029	-1.035	>99
N=C(O)C1CCN(N)C1	NC(=O)C1CCN(N)C1	-0.588	-0.585	>99
NC(O)=C1CCN(N)C1	NC(=O)C1CCN(N)C1	-1.058	-1.033	>99
NC(O)=C1CCN(S)C1	NC(=O)C1CCN(S)C1	-1.032	-1.012	>99
N=C(O)C1CCN(S)C1	NC(=O)C1CCN(S)C1	-0.529	-0.557	>99
N=C(O)C1CCNC1	NC(=O)C1CCNC1	-0.567	-0.564	>99
NC(O)=C1CCNC1	NC(=O)C1CCNC1	-1.082	-1.048	>99
N=C(O)N1CCC(N)C1	NC(=O)N1CCC(N)C1	-0.659	-0.659	>99